Bonds broken and formed (computed, gas phase, 298.15 K, bond dissociation enthalpies in kJ/mol, ±2 kJ/mol)

C=CCC(C)CCl + hydrogen peroxide, OO -> C=CCC(CO)CCl + water, O; broken C-H in C=CCC(C)CCl 427.3, O-O in hydrogen peroxide, OO 209.5; formed C-O in C=CCC(CO)CCl 395.3, H-O in water, O 496.4; ΔH 636.8 - 891.7 = -254.9 kJ/mol

CC(C)CC(C)CC#N + bromine, BrBr -> N#CCBr + CC(C)CC(C)Br; broken C-C in CC(C)CC(C)CC#N 345.0, Br-Br in bromine, BrBr 192.5; formed C-Br in N#CCBr 242.7, C-Br in CC(C)CC(C)Br 299.4; ΔH 537.5 - 542.1 = -4.6 kJ/mol

CC(C)CC(C)CCl + chlorine, ClCl -> CC(C)CC(C)Cl + dichloromethane, ClCCl; broken C-C in CC(C)CC(C)CCl 365.1, Cl-Cl in chlorine, ClCl 242.0; formed C-Cl in CC(C)CC(C)Cl 357.7, C-Cl in dichloromethane, ClCCl 329.8; ΔH 607.1 - 687.5 = -80.4 kJ/mol